Conformers (computed, gas phase, atoms numbered as in the SMILES, hydrogens last, machine-learned potential, ±0.004 eV)

C[C@@H]1CC[C@]2(C(F)F)CC[C@@H]2C[C@@H]1O

conformer,shape,ΔE (eV)
1,C4-C5-C6-F7 -178°; C12-C13-O14-H32 -178°,0.000
2,C4-C5-C6-F7 -47°; C12-C13-O14-H32 -178°,0.036
3,C4-C5-C6-F7 68°; C12-C13-O14-H32 52°,0.042
4,C4-C5-C6-F7 71°; C12-C13-O14-H32 68°,0.128

O=C(O)c1cccnc1OO

conformer,shape,ΔE (eV)
1,O1-C2-O3-H12 0°; O1-C2-C4-C5 0°; N8-C9-O10-O11 0°; C9-O10-O11-H16 0°; hydrogen bond O11-H···N8 1.79 Å,0.000
2,O1-C2-O3-H12 179°; O1-C2-C4-C5 2°; N8-C9-O10-O11 2°; C9-O10-O11-H16 -2°; hydrogen bond O11-H···N8 1.81 Å,0.013
3,O1-C2-O3-H12 0°; O1-C2-C4-C5 167°; N8-C9-O10-O11 136°; C9-O10-O11-H16 89°; hydrogen bond O11-H···O1 1.78 Å,0.147
4,O1-C2-O3-H12 1°; O1-C2-C4-C5 -24°; N8-C9-O10-O11 138°; C9-O10-O11-H16 101°,0.248

O/C(=C\c1ccc(Cl)cc1)CC1CC1

conformer,shape,ΔE (eV)
1,H15-O1-C2-C3 7°; C2-C3-C4-C5 43°; O1-C2-C11-C12 -175°; C2-C11-C12-C13 -83°,0.000
2,H15-O1-C2-C3 5°; C2-C3-C4-C5 -137°; O1-C2-C11-C12 -62°; C2-C11-C12-C13 -150°,0.006
3,H15-O1-C2-C3 8°; C2-C3-C4-C5 42°; O1-C2-C11-C12 70°; C2-C11-C12-C13 -153°,0.024
4,H15-O1-C2-C3 6°; C2-C3-C4-C5 43°; O1-C2-C11-C12 -79°; C2-C11-C12-C13 -36°,0.058
5,H15-O1-C2-C3 6°; C2-C3-C4-C5 -137°; O1-C2-C11-C12 82°; C2-C11-C12-C13 46°,0.060

C=Cc1cc([Si](C)(C)C)c(CO)cc1OC

conformer,shape,ΔE (eV)
1,C1-C2-C3-C4 25°; C4-C5-Si6-C7 92°; C5-C10-C11-O12 56°; C10-C11-O12-H32 55°; C13-C14-O15-C16 1°,0.000
2,C1-C2-C3-C4 -180°; C4-C5-Si6-C7 123°; C5-C10-C11-O12 -142°; C10-C11-O12-H32 57°; C13-C14-O15-C16 1°,0.035
3,C1-C2-C3-C4 24°; C4-C5-Si6-C7 93°; C5-C10-C11-O12 60°; C10-C11-O12-H32 -175°; C13-C14-O15-C16 0°,0.065
4,C1-C2-C3-C4 24°; C4-C5-Si6-C7 122°; C5-C10-C11-O12 104°; C10-C11-O12-H32 175°; C13-C14-O15-C16 2°,0.077
5,C1-C2-C3-C4 -23°; C4-C5-Si6-C7 -143°; C5-C10-C11-O12 56°; C10-C11-O12-H32 54°; C13-C14-O15-C16 96°,0.105

OCCC(=S)C1CC1

conformer,shape,ΔE (eV)
1,H9-O1-C2-C3 -71°; O1-C2-C3-C4 69°; C2-C3-C4-S5 -1°; C3-C4-C6-C7 -146°,0.000
2,H9-O1-C2-C3 41°; O1-C2-C3-C4 -71°; C2-C3-C4-S5 91°; C3-C4-C6-C7 -150°,0.076
3,H9-O1-C2-C3 -38°; O1-C2-C3-C4 -55°; C2-C3-C4-S5 106°; C3-C4-C6-C7 -154°,0.116
4,H9-O1-C2-C3 -180°; O1-C2-C3-C4 -62°; C2-C3-C4-S5 118°; C3-C4-C6-C7 -154°,0.167

O=C1[C@@H]([SiH3])CC[C@@H]1c1ccncc1

conformer,shape,ΔE (eV)
1,C6-C7-C8-C9 -1°,0.000
2,C6-C7-C8-C9 108°,0.002
3,C6-C7-C8-C9 -5°,0.006
4,C6-C7-C8-C9 66°,0.035